## Computed conformers (isolated molecules, atoms numbered as in the SMILES, hydrogens last, from a machine-learned potential, ±0.1 kcal/mol)

### COC(CCCO)(OC)OC(F)(F)F

conformer: shape | ΔE (kcal/mol)
1: C1-O2-C3-C4 -176°; O2-C3-C4-C5 66°; C3-C4-C5-C6 -176°; C4-C5-C6-O7 61°; C5-C6-O7-H24 64° | 0.00
2: C1-O2-C3-C4 -57°; O2-C3-C4-C5 -171°; C3-C4-C5-C6 179°; C4-C5-C6-O7 61°; C5-C6-O7-H24 179° | 0.20
3: C1-O2-C3-C4 -60°; O2-C3-C4-C5 -48°; C3-C4-C5-C6 -56°; C4-C5-C6-O7 -51°; C5-C6-O7-H24 74°; hydrogen bond O7-H···O8 2.11 Å | 0.40
4: C1-O2-C3-C4 -179°; O2-C3-C4-C5 -73°; C3-C4-C5-C6 77°; C4-C5-C6-O7 -78°; C5-C6-O7-H24 58°; hydrogen bond O7-H···O2 1.91 Å | 0.41
5: C1-O2-C3-C4 -176°; O2-C3-C4-C5 173°; C3-C4-C5-C6 74°; C4-C5-C6-O7 58°; C5-C6-O7-H24 174° | 0.61

### O=C1[C@@H](CF)CC[C@H]1c1ccc(F)cc1

1: C2-C3-C4-F5 63°; C7-C8-C9-C10 67° | 0.00
2: C2-C3-C4-F5 66°; C7-C8-C9-C10 96° | 0.82
3: C2-C3-C4-F5 67°; C7-C8-C9-C10 -172° | 0.86
4: C2-C3-C4-F5 -177°; C7-C8-C9-C10 -2° | 1.12
5: C2-C3-C4-F5 -177°; C7-C8-C9-C10 118° | 1.67

### Cc1cccc(/C(=C/C(=O)O/C=C/[Si](C)(C)C)C(N)=O)c1C(F)F

1: C5-C6-C7-C8 86°; C7-C8-C9-O10 8°; C8-C9-O11-C12 180°; C9-O11-C12-C13 179°; C12-C13-Si14-C15 -1° | 0.00
2: C5-C6-C7-C8 124°; C7-C8-C9-O10 -9°; C8-C9-O11-C12 -178°; C9-O11-C12-C13 -177°; C12-C13-Si14-C15 1° | 0.04
3: C5-C6-C7-C8 103°; C7-C8-C9-O10 -22°; C8-C9-O11-C12 180°; C9-O11-C12-C13 -175°; C12-C13-Si14-C15 4°; hydrogen bond N19-H···O10 1.87 Å | 0.80
4: C5-C6-C7-C8 111°; C7-C8-C9-O10 162°; C8-C9-O11-C12 174°; C9-O11-C12-C13 175°; C12-C13-Si14-C15 118° | 0.88
5: C5-C6-C7-C8 81°; C7-C8-C9-O10 173°; C8-C9-O11-C12 177°; C9-O11-C12-C13 -178°; C12-C13-Si14-C15 119° | 2.71

### Cc1cccc(/C(=C/C(=O)O/C=C\[Si](C)(C)C)C(N)=O)c1C(F)F

1: C5-C6-C7-C8 92°; C7-C8-C9-O10 36°; C8-C9-O11-C12 179°; C9-O11-C12-C13 -162°; C12-C13-Si14-C15 -66°; hydrogen bond N19-H···O10 1.95 Å | 0.00
2: C5-C6-C7-C8 64°; C7-C8-C9-O10 12°; C8-C9-O11-C12 -180°; C9-O11-C12-C13 -174°; C12-C13-Si14-C15 59°; hydrogen bond N19-H···O10 1.77 Å | 0.68
3: C5-C6-C7-C8 104°; C7-C8-C9-O10 122°; C8-C9-O11-C12 176°; C9-O11-C12-C13 175°; C12-C13-Si14-C15 64° | 1.66
4: C5-C6-C7-C8 103°; C7-C8-C9-O10 117°; C8-C9-O11-C12 179°; C9-O11-C12-C13 -178°; C12-C13-Si14-C15 63° | 1.68
5: C5-C6-C7-C8 105°; C7-C8-C9-O10 0°; C8-C9-O11-C12 179°; C9-O11-C12-C13 -166°; C12-C13-Si14-C15 10°; hydrogen bond N19-H···O10 1.78 Å | 1.80

### Cc1cccc(/C(=C\C(=O)O/C=C/[Si](C)(C)C)C(N)=O)c1C(F)F

1: C5-C6-C7-C8 82°; C7-C8-C9-O10 11°; C8-C9-O11-C12 179°; C9-O11-C12-C13 -178°; C12-C13-Si14-C15 2° | 0.00
2: C5-C6-C7-C8 -76°; C7-C8-C9-O10 -9°; C8-C9-O11-C12 178°; C9-O11-C12-C13 179°; C12-C13-Si14-C15 122° | 1.42
3: C5-C6-C7-C8 75°; C7-C8-C9-O10 13°; C8-C9-O11-C12 -179°; C9-O11-C12-C13 -178°; C12-C13-Si14-C15 123° | 1.43
4: C5-C6-C7-C8 102°; C7-C8-C9-O10 161°; C8-C9-O11-C12 171°; C9-O11-C12-C13 -175°; C12-C13-Si14-C15 120° | 1.56
5: C5-C6-C7-C8 -99°; C7-C8-C9-O10 9°; C8-C9-O11-C12 178°; C9-O11-C12-C13 172°; C12-C13-Si14-C15 116° | 2.38

### CP(C)[C@@H]1CC[C@@H](CCO)C[C@@H]1CCc1ccnc2c1CCC2

1: C1-P2-C4-C5 29°; C6-C7-C8-C9 -174°; C7-C8-C9-O10 55°; C8-C9-O10-H40 64°; C11-C12-C13-C14 56°; P2 on C4 equatorial; C8 on C7 equatorial; C13 on C12 axial | 0.00
2: C1-P2-C4-C5 -68°; C6-C7-C8-C9 -173°; C7-C8-C9-O10 178°; C8-C9-O10-H40 -59°; C11-C12-C13-C14 142°; P2 on C4 equatorial; C8 on C7 equatorial; C13 on C12 axial | 1.12
3: C1-P2-C4-C5 29°; C6-C7-C8-C9 63°; C7-C8-C9-O10 -177°; C8-C9-O10-H40 -60°; C11-C12-C13-C14 55°; P2 on C4 equatorial; C8 on C7 equatorial; C13 on C12 axial | 2.86
4: C1-P2-C4-C5 -47°; C6-C7-C8-C9 -175°; C7-C8-C9-O10 174°; C8-C9-O10-H40 178°; C11-C12-C13-C14 170°; P2 on C4 axial; C8 on C7 axial; C13 on C12 equatorial | 2.92
5: C1-P2-C4-C5 161°; C6-C7-C8-C9 -152°; C7-C8-C9-O10 -62°; C8-C9-O10-H40 -175°; C11-C12-C13-C14 59°; P2 on C4 equatorial; C8 on C7 equatorial; C13 on C12 axial | 3.31